Calculated bond strengths (gas phase, 298.15 K, ±0.02 eV)

C=Cc1ccc2nc(S(C)(=O)=O)[nH]c2c1

{"bond": "C-S", "radicals_formed": "C=Cc1ccc2nc([S](=O)=O)[nH]c2c1 + [CH3]", "bond_dissociation_enthalpy_ev": 3.225}
{"bond": "C-S", "radicals_formed": "C=Cc1ccc2n[c][nH]c2c1 + C[S](=O)=O", "bond_dissociation_enthalpy_ev": 3.618}
{"bond": "N-H", "radicals_formed": "C=Cc1ccc2c(c1)[N]C(S(C)(=O)=O)=N2 + [H]", "bond_dissociation_enthalpy_ev": 4.369}
{"bond": "C-H", "radicals_formed": "C=[C]c1ccc2nc(S(C)(=O)=O)[nH]c2c1 + [H]", "bond_dissociation_enthalpy_ev": 4.468}
{"bond": "C-H", "radicals_formed": "[CH2]S(=O)(=O)c1nc2ccc(C=C)cc2[nH]1 + [H]", "bond_dissociation_enthalpy_ev": 4.541}
{"bond": "C-H", "radicals_formed": "[CH]=Cc1ccc2nc(S(C)(=O)=O)[nH]c2c1 + [H]", "bond_dissociation_enthalpy_ev": 4.811}
{"bond": "C-H", "radicals_formed": "C=Cc1[c]cc2nc(S(C)(=O)=O)[nH]c2c1 + [H]", "bond_dissociation_enthalpy_ev": 4.883}
{"bond": "C-H", "radicals_formed": "C=Cc1[c]c2[nH]c(S(C)(=O)=O)nc2cc1 + [H]", "bond_dissociation_enthalpy_ev": 4.945}
{"bond": "C-H", "radicals_formed": "C=Cc1c[c]c2nc(S(C)(=O)=O)[nH]c2c1 + [H]", "bond_dissociation_enthalpy_ev": 4.978}
{"bond": "C-C", "radicals_formed": "[CH]=C + CS(=O)(=O)c1nc2cc[c]cc2[nH]1", "bond_dissociation_enthalpy_ev": 5.051}

C=Cc1ccc2nc(SC)[nH]c2c1

{"bond": "C-S", "radicals_formed": "C=Cc1ccc2nc([S])[nH]c2c1 + [CH3]", "bond_dissociation_enthalpy_ev": 2.884}
{"bond": "N-H", "radicals_formed": "C=Cc1ccc2c(c1)[N]C(SC)=N2 + [H]", "bond_dissociation_enthalpy_ev": 3.968}
{"bond": "C-S", "radicals_formed": "C=Cc1ccc2n[c][nH]c2c1 + C[S]", "bond_dissociation_enthalpy_ev": 4.003}
{"bond": "C-H", "radicals_formed": "[CH2]Sc1nc2ccc(C=C)cc2[nH]1 + [H]", "bond_dissociation_enthalpy_ev": 4.158}
{"bond": "C-H", "radicals_formed": "C=[C]c1ccc2nc(SC)[nH]c2c1 + [H]", "bond_dissociation_enthalpy_ev": 4.471}
{"bond": "C-H", "radicals_formed": "[CH]=Cc1ccc2nc(SC)[nH]c2c1 + [H]", "bond_dissociation_enthalpy_ev": 4.811}
{"bond": "C-H", "radicals_formed": "C=Cc1[c]cc2nc(SC)[nH]c2c1 + [H]", "bond_dissociation_enthalpy_ev": 4.878}
{"bond": "C-H", "radicals_formed": "C=Cc1[c]c2[nH]c(SC)nc2cc1 + [H]", "bond_dissociation_enthalpy_ev": 4.912}
{"bond": "C-H", "radicals_formed": "C=Cc1c[c]c2nc(SC)[nH]c2c1 + [H]", "bond_dissociation_enthalpy_ev": 4.960}
{"bond": "C-C", "radicals_formed": "[CH]=C + CSc1nc2cc[c]cc2[nH]1", "bond_dissociation_enthalpy_ev": 5.045}

C=Cc1ccc2nc([N+](=O)[O-])[nH]c2c1

{"bond": "C-N", "radicals_formed": "C=Cc1ccc2n[c][nH]c2c1 + O=[N+][O-]", "bond_dissociation_enthalpy_ev": 3.124}
{"bond": "N-H", "radicals_formed": "C=Cc1ccc2c(c1)[N]C([N+](=O)[O-])=N2 + [H]", "bond_dissociation_enthalpy_ev": 4.312}
{"bond": "C-H", "radicals_formed": "C=[C]c1ccc2nc([N+](=O)[O-])[nH]c2c1 + [H]", "bond_dissociation_enthalpy_ev": 4.440}
{"bond": "C-H", "radicals_formed": "[CH]=Cc1ccc2nc([N+](=O)[O-])[nH]c2c1 + [H]", "bond_dissociation_enthalpy_ev": 4.819}
{"bond": "C-H", "radicals_formed": "C=Cc1[c]cc2nc([N+](=O)[O-])[nH]c2c1 + [H]", "bond_dissociation_enthalpy_ev": 4.887}
{"bond": "C-H", "radicals_formed": "C=Cc1[c]c2[nH]c([N+](=O)[O-])nc2cc1 + [H]", "bond_dissociation_enthalpy_ev": 4.952}
{"bond": "C-H", "radicals_formed": "C=Cc1c[c]c2nc([N+](=O)[O-])[nH]c2c1 + [H]", "bond_dissociation_enthalpy_ev": 4.994}
{"bond": "C-C", "radicals_formed": "[CH]=C + O=[N+]([O-])c1nc2cc[c]cc2[nH]1", "bond_dissociation_enthalpy_ev": 5.054}

C=Cc1ccc2nc[nH]c2c1

{"bond": "N-H", "radicals_formed": "C=Cc1ccc2c(c1)[N]C=N2 + [H]", "bond_dissociation_enthalpy_ev": 4.196}
{"bond": "C-H", "radicals_formed": "C=[C]c1ccc2nc[nH]c2c1 + [H]", "bond_dissociation_enthalpy_ev": 4.475}
{"bond": "C-H", "radicals_formed": "[CH]=Cc1ccc2nc[nH]c2c1 + [H]", "bond_dissociation_enthalpy_ev": 4.811}
{"bond": "C-H", "radicals_formed": "C=Cc1[c]cc2nc[nH]c2c1 + [H]", "bond_dissociation_enthalpy_ev": 4.876}
{"bond": "C-H", "radicals_formed": "C=Cc1[c]c2[nH]cnc2cc1 + [H]", "bond_dissociation_enthalpy_ev": 4.912}
{"bond": "C-H", "radicals_formed": "C=Cc1c[c]c2nc[nH]c2c1 + [H]", "bond_dissociation_enthalpy_ev": 4.961}
{"bond": "C-H", "radicals_formed": "C=Cc1ccc2n[c][nH]c2c1 + [H]", "bond_dissociation_enthalpy_ev": 5.024}
{"bond": "C-C", "radicals_formed": "[CH]=C + [c]1ccc2nc[nH]c2c1", "bond_dissociation_enthalpy_ev": 5.041}

C=Cc1nc2ccc(Br)cc2[nH]1

{"bond": "C-Br", "radicals_formed": "C=Cc1nc2cc[c]cc2[nH]1 + [Br]", "bond_dissociation_enthalpy_ev": 3.570}
{"bond": "N-H", "radicals_formed": "C=CC1=Nc2ccc(Br)cc2[N]1 + [H]", "bond_dissociation_enthalpy_ev": 4.157}
{"bond": "C-H", "radicals_formed": "C=[C]c1nc2ccc(Br)cc2[nH]1 + [H]", "bond_dissociation_enthalpy_ev": 4.639}
{"bond": "C-H", "radicals_formed": "[CH]=Cc1nc2ccc(Br)cc2[nH]1 + [H]", "bond_dissociation_enthalpy_ev": 4.803}
{"bond": "C-H", "radicals_formed": "C=Cc1nc2c[c]c(Br)cc2[nH]1 + [H]", "bond_dissociation_enthalpy_ev": 4.958}
{"bond": "C-H", "radicals_formed": "C=Cc1nc2ccc(Br)[c]c2[nH]1 + [H]", "bond_dissociation_enthalpy_ev": 4.973}
{"bond": "C-H", "radicals_formed": "C=Cc1nc2[c]cc(Br)cc2[nH]1 + [H]", "bond_dissociation_enthalpy_ev": 4.976}
{"bond": "C-C", "radicals_formed": "[CH]=C + Brc1ccc2n[c][nH]c2c1", "bond_dissociation_enthalpy_ev": 5.307}

C=Cc1nc2ccc(C(C)(C)C)cc2[nH]1

{"bond": "C-C", "radicals_formed": "C=Cc1nc2ccc([C](C)C)cc2[nH]1 + [CH3]", "bond_dissociation_enthalpy_ev": 3.276}
{"bond": "N-H", "radicals_formed": "C=CC1=Nc2ccc(C(C)(C)C)cc2[N]1 + [H]", "bond_dissociation_enthalpy_ev": 4.112}
{"bond": "C-C", "radicals_formed": "C=Cc1nc2cc[c]cc2[nH]1 + C[C](C)C", "bond_dissociation_enthalpy_ev": 4.275}
{"bond": "C-H", "radicals_formed": "[CH2]C(C)(C)c1ccc2nc(C=C)[nH]c2c1 + [H]", "bond_dissociation_enthalpy_ev": 4.437}
{"bond": "C-H", "radicals_formed": "C=[C]c1nc2ccc(C(C)(C)C)cc2[nH]1 + [H]", "bond_dissociation_enthalpy_ev": 4.631}
{"bond": "C-H", "radicals_formed": "[CH]=Cc1nc2ccc(C(C)(C)C)cc2[nH]1 + [H]", "bond_dissociation_enthalpy_ev": 4.801}
{"bond": "C-H", "radicals_formed": "C=Cc1nc2c[c]c(C(C)(C)C)cc2[nH]1 + [H]", "bond_dissociation_enthalpy_ev": 4.843}
{"bond": "C-H", "radicals_formed": "C=Cc1nc2ccc(C(C)(C)C)[c]c2[nH]1 + [H]", "bond_dissociation_enthalpy_ev": 4.865}
{"bond": "C-H", "radicals_formed": "C=Cc1nc2[c]cc(C(C)(C)C)cc2[nH]1 + [H]", "bond_dissociation_enthalpy_ev": 4.953}
{"bond": "C-C", "radicals_formed": "[CH]=C + CC(C)(C)c1ccc2n[c][nH]c2c1", "bond_dissociation_enthalpy_ev": 5.291}

C=Cc1nc2ccc(C)cc2[nH]1

{"bond": "C-H", "radicals_formed": "[CH2]c1ccc2nc(C=C)[nH]c2c1 + [H]", "bond_dissociation_enthalpy_ev": 3.835}
{"bond": "N-H", "radicals_formed": "C=CC1=Nc2ccc(C)cc2[N]1 + [H]", "bond_dissociation_enthalpy_ev": 4.098}
{"bond": "C-C", "radicals_formed": "C=Cc1nc2cc[c]cc2[nH]1 + [CH3]", "bond_dissociation_enthalpy_ev": 4.478}
{"bond": "C-H", "radicals_formed": "C=[C]c1nc2ccc(C)cc2[nH]1 + [H]", "bond_dissociation_enthalpy_ev": 4.626}
{"bond": "C-H", "radicals_formed": "[CH]=Cc1nc2ccc(C)cc2[nH]1 + [H]", "bond_dissociation_enthalpy_ev": 4.801}
{"bond": "C-H", "radicals_formed": "C=Cc1nc2c[c]c(C)cc2[nH]1 + [H]", "bond_dissociation_enthalpy_ev": 4.892}
{"bond": "C-H", "radicals_formed": "C=Cc1nc2ccc(C)[c]c2[nH]1 + [H]", "bond_dissociation_enthalpy_ev": 4.918}
{"bond": "C-H", "radicals_formed": "C=Cc1nc2[c]cc(C)cc2[nH]1 + [H]", "bond_dissociation_enthalpy_ev": 4.960}
{"bond": "C-C", "radicals_formed": "[CH]=C + Cc1ccc2n[c][nH]c2c1", "bond_dissociation_enthalpy_ev": 5.286}

C=Cc1nc2ccc(C3CC3)cc2[nH]1

{"bond": "N-H", "radicals_formed": "C=CC1=Nc2ccc(C3CC3)cc2[N]1 + [H]", "bond_dissociation_enthalpy_ev": 4.069}
{"bond": "C-H", "radicals_formed": "C=Cc1nc2ccc([C]3CC3)cc2[nH]1 + [H]", "bond_dissociation_enthalpy_ev": 4.184}
{"bond": "C-H", "radicals_formed": "C=[C]c1nc2ccc(C3CC3)cc2[nH]1 + [H]", "bond_dissociation_enthalpy_ev": 4.662}
{"bond": "C-H", "radicals_formed": "C=Cc1nc2ccc(C3[CH]C3)cc2[nH]1 + [H]", "bond_dissociation_enthalpy_ev": 4.683}
{"bond": "C-H", "radicals_formed": "[CH]=Cc1nc2ccc(C3CC3)cc2[nH]1 + [H]", "bond_dissociation_enthalpy_ev": 4.808}
{"bond": "C-H", "radicals_formed": "C=Cc1nc2c[c]c(C3CC3)cc2[nH]1 + [H]", "bond_dissociation_enthalpy_ev": 4.875}
{"bond": "C-C", "radicals_formed": "C=Cc1nc2cc[c]cc2[nH]1 + [CH]1CC1", "bond_dissociation_enthalpy_ev": 4.886}
{"bond": "C-H", "radicals_formed": "C=Cc1nc2ccc(C3CC3)[c]c2[nH]1 + [H]", "bond_dissociation_enthalpy_ev": 4.909}
{"bond": "C-H", "radicals_formed": "C=Cc1nc2[c]cc(C3CC3)cc2[nH]1 + [H]", "bond_dissociation_enthalpy_ev": 4.959}
{"bond": "C-C", "radicals_formed": "[CH]=C + [c]1nc2ccc(C3CC3)cc2[nH]1", "bond_dissociation_enthalpy_ev": 5.292}